**Electron affinities of radicals, computed (gas phase, 298.15 K, from a machine-learned potential, ±0.03 eV)**

radical: anion | electron affinity (eV)
[NH]Cc1cccc(C=CC[N+](=O)[O-])c1: [NH-]Cc1cccc(C=CC[N+](=O)[O-])c1 | 1.327